Conformers (computed, gas phase, atoms numbered as in the SMILES, hydrogens last, ±0.4 kJ/mol)

NCOCOCCl:

conformer: shape | energy above the lowest (kJ/mol)
1: H8-N1-C2-O3 57°; N1-C2-O3-C4 -176°; C2-O3-C4-O5 -71°; O3-C4-O5-C6 -65°; C4-O5-C6-Cl7 -74° | 0.00
2: H8-N1-C2-O3 58°; N1-C2-O3-C4 81°; C2-O3-C4-O5 -75°; O3-C4-O5-C6 -79°; C4-O5-C6-Cl7 88° | 6.74
3: H8-N1-C2-O3 61°; N1-C2-O3-C4 89°; C2-O3-C4-O5 -72°; O3-C4-O5-C6 -177°; C4-O5-C6-Cl7 -74° | 7.91
4: H8-N1-C2-O3 57°; N1-C2-O3-C4 -91°; C2-O3-C4-O5 67°; O3-C4-O5-C6 -173°; C4-O5-C6-Cl7 -71° | 8.84
5: H8-N1-C2-O3 58°; N1-C2-O3-C4 -174°; C2-O3-C4-O5 -73°; O3-C4-O5-C6 -175°; C4-O5-C6-Cl7 -73° | 9.68

15
NCOCOCCl conformer 1, 0.00 kJ/mol
N 2.630 0.293 0.377
C 1.427 0.436 -0.361
O 0.526 -0.657 -0.109
C -0.623 -0.600 -0.885
O -1.497 0.445 -0.492
C -2.017 0.283 0.775
Cl -3.284 -1.002 0.837
H 3.083 -0.584 0.165
H 2.454 0.323 1.371
H 1.650 0.450 -1.430
H 0.940 1.371 -0.087
H -0.396 -0.386 -1.930
H -1.123 -1.561 -0.782
H -1.263 -0.017 1.497
H -2.507 1.206 1.056

15
NCOCOCCl conformer 2, 6.74 kJ/mol
N 0.538 -1.205 -1.616
C 1.525 -0.628 -0.765
O 1.121 0.529 -0.011
C 0.417 0.242 1.139
O -0.927 -0.171 0.925
C -1.822 0.842 0.661
Cl -1.945 1.274 -1.087
H 0.201 -0.521 -2.279
H -0.260 -1.518 -1.081
H 2.359 -0.279 -1.365
H 1.876 -1.385 -0.059
H 0.867 -0.592 1.683
H 0.419 1.148 1.746
H -2.811 0.500 0.939
H -1.557 1.765 1.172

15
NCOCOCCl conformer 3, 7.91 kJ/mol
N -1.389 1.285 1.346
C 0.007 1.080 1.551
O 0.464 -0.277 1.405
C 0.836 -0.607 0.129
O -0.331 -0.704 -0.699
C -0.048 -1.096 -1.982
Cl 0.721 0.218 -2.963
H -1.930 0.761 2.018
H -1.659 0.980 0.422
H 0.263 1.353 2.570
H 0.568 1.705 0.853
H 1.327 -1.581 0.162
H 1.501 0.145 -0.310
H -0.980 -1.332 -2.480
H 0.651 -1.931 -2.023

15
NCOCOCCl conformer 4, 8.84 kJ/mol
N -1.565 -1.026 1.399
C -0.417 -1.639 0.815
O 0.802 -0.884 0.910
C 1.033 -0.051 -0.152
O 0.046 0.988 -0.171
C 0.108 1.771 -1.297
Cl 1.558 2.851 -1.317
H -1.724 -0.118 0.987
H -1.429 -0.893 2.391
H -0.614 -1.841 -0.240
H -0.212 -2.574 1.328
H 0.970 -0.582 -1.113
H 2.020 0.389 -0.023
H -0.755 2.424 -1.304
H 0.178 1.185 -2.213

C[C@@H]1CNCC[C@H]1OC(=O)N1CCCCC1:

1: C6-C7-O8-C9 -157°; C7-O8-C9-O10 2°; O8-C9-N11-C12 14°; C1 on C2 axial; O8 on C7 axial | 0.00
2: C6-C7-O8-C9 -159°; C7-O8-C9-O10 4°; O8-C9-N11-C12 -11°; C1 on C2 axial; O8 on C7 axial | 3.62
3: C6-C7-O8-C9 -82°; C7-O8-C9-O10 -5°; O8-C9-N11-C12 170°; C1 on C2 axial; O8 on C7 axial | 4.28
4: C6-C7-O8-C9 -82°; C7-O8-C9-O10 -2°; O8-C9-N11-C12 -7°; C1 on C2 axial; O8 on C7 axial | 4.60
5: C6-C7-O8-C9 -157°; C7-O8-C9-O10 2°; O8-C9-N11-C12 174°; C1 on C2 axial; O8 on C7 axial | 22.20

O=C(Nc1cccnc1)NC1CCCCCC1:

1: O1-C2-N3-C4 3°; C2-N3-C4-C5 -12°; O1-C2-N10-C11 9°; C2-N10-C11-C12 71° | 0.00
2: O1-C2-N3-C4 2°; C2-N3-C4-C5 -17°; O1-C2-N10-C11 10°; C2-N10-C11-C12 -159° | 1.76
3: O1-C2-N3-C4 2°; C2-N3-C4-C5 -14°; O1-C2-N10-C11 8°; C2-N10-C11-C12 -161° | 4.53
4: O1-C2-N3-C4 -4°; C2-N3-C4-C5 17°; O1-C2-N10-C11 -7°; C2-N10-C11-C12 78° | 4.67
5: O1-C2-N3-C4 2°; C2-N3-C4-C5 -9°; O1-C2-N10-C11 161°; C2-N10-C11-C12 169° | 4.81

CN(C)C[C@@](O)(C#N)c1ccc(N)cc1:

1: C1-N2-C4-C5 -94°; N2-C4-C5-O6 -45°; C4-C5-O6-H24 34°; C4-C5-C9-C10 95°; C11-C12-N13-H27 27°; hydrogen bond O6-H···N2 2.05 Å | 0.00
2: C1-N2-C4-C5 -144°; N2-C4-C5-O6 46°; C4-C5-O6-H24 -33°; C4-C5-C9-C10 116°; C11-C12-N13-H27 156°; hydrogen bond O6-H···N2 2.02 Å | 6.10
3: C1-N2-C4-C5 128°; N2-C4-C5-O6 -177°; C4-C5-O6-H24 -175°; C4-C5-C9-C10 79°; C11-C12-N13-H27 26° | 11.43